**Calculated bonds broken and formed (gas phase, 298.15 K, bond dissociation enthalpies in kJ/mol, from a machine-learned potential, ±2 kJ/mol)**

CC(=O)COCS(C)=O + CCl → C + CS(=O)COCC(=O)CCl; broken H-C in CC(=O)COCS(C)=O 409, C-Cl in CCl 350; formed H-C in C 438, C-Cl in CS(=O)COCC(=O)CCl 327; ΔH 759 - 765 = -6 kJ/mol

CC(=O)NCOCC#N + N → CC(=O)NN + COCC#N; broken N-C in CC(=O)NCOCC#N 415, N-H in N 449; formed N-N in CC(=O)NN 321, C-H in COCC#N 410; ΔH 864 - 731 = 133 kJ/mol

CC(=O)NCOCN + N → NN + COCNC(C)=O; broken N-C in CC(=O)NCOCN 379, N-H in N 449; formed N-N in NN 274, C-H in COCNC(C)=O 410; ΔH 828 - 684 = 144 kJ/mol

CC(=O)OCOCBr + N → NBr + COCOC(C)=O; broken Br-C in CC(=O)OCOCBr 289, N-H in N 449; formed Br-N in NBr 218, C-H in COCOC(C)=O 406; ΔH 738 - 624 = 114 kJ/mol

CC(=O)OCOCC=O + O → CC(=O)OCOC(O)C=O + [H][H]; broken C-H in CC(=O)OCOCC=O 356, O-H in O 496; formed C-O in CC(=O)OCOC(O)C=O 366, H-H in [H][H] 435; ΔH 852 - 801 = 51 kJ/mol